**Calculated enthalpies of isomers (gas phase, 298.15 K)**

C8H12F3NO (±0.2 kcal/mol)

isomer	enthalpy above the lowest of these (kcal/mol)
CC(=O)[C@H]1CNCC[C@@H]1C(F)(F)F	0.0
CC(=O)[C@H]1CNCC[C@H]1C(F)(F)F	1.0

C13H15NO5 (±0.8 kcal/mol)

isomer	enthalpy above the lowest of these (kcal/mol)
O=C(OCNC(=O)C1OCCCO1)c1ccccc1	0.0
O=C[C@H](C(=O)c1ccco1)C1CCN(C(=O)O)CC1	6.2